Computed tautomeric equilibria (isolated molecules, 298.15 K, ±0.4 to 0.8 kcal/mol)

tautomer A                            tautomer B                            ΔH (A to B) (kcal/mol)  ΔG (A to B) (kcal/mol)
COc1ccc(C2C(=O)NC(=O)C2P(C)C)cc1      COc1ccc(C2C(O)=NC(O)=C2P(C)C)cc1      28.8                    28.7
COc1ccc(C2C(=O)NC(=O)C2P(C)C)cc1      COc1ccc(-c2c(O)[nH]c(O)c2P(C)C)cc1    28.9                    28.1
COc1ccc(C2C(=O)NC(=O)C2P(C)C)cc1      COc1ccc(C2C(=O)NC(O)=C2P(C)C)cc1      17.5                    17.1
COc1ccc(C2C(=O)NC(=O)C2P(C)C)cc1      COc1ccc(C2C(O)=NC(=O)C2P(C)C)cc1      15.1                    15.2
CC(=O)CSCC=O                          C=C(O)CSC=CO                          15.3                    15.8
CC(=O)CSCC=O                          C=C(O)CSCC=O                          10.0                    11.4
CC(=O)CSCC=O                          CC(O)=CSCC=O                          5.0                     5.6
CC(=O)CSCC=O                          CC(=O)CSC=CO                          3.4                     3.5
Cc1ccc(C(CS(C)=O)N=O)cc1              C=c1ccc(=C(CS(C)=O)NO)cc1             9.0                     11.2
Cc1ccc(C(CS(C)=O)N=O)cc1              Cc1ccc(C(CS(C)=O)=NO)cc1              -19.3                   -18.6
CC(=O)c1ccnc(F)c1                     C=C(O)c1ccnc(F)c1                     10.7                    11.1
CS(=O)(=O)N1CC(C(N)=O)CC1=O           CS(=O)(=O)N1CC(C(=N)O)C=C1O           31.9                    32.7
CS(=O)(=O)N1CC(C(N)=O)CC1=O           CS(=O)(=O)N1CC(C(N)=O)C=C1O           15.9                    16.6
CS(=O)(=O)N1CC(C(N)=O)CC1=O           CS(=O)(=O)N1CC(C(=N)O)CC1=O           12.3                    12.9
CS(=O)(=O)N1CC(C(N)=O)CC1=O           CS(=O)(=O)N1CC(=C(N)O)CC1=O           22.5                    22.1
OCc1c[nH]c(F)n1                       OCc1cnc(F)[nH]1                       0.4                     0.4
CC(=O)OC1CCN(Cl)CC1                   C=C(O)OC1CCN(Cl)CC1                   26.4                    27.1
CS(=O)(=O)c1ccc2nc(C(F)(F)F)[nH]c2c1  CS(=O)(=O)c1ccc2[nH]c(C(F)(F)F)nc2c1  0.2                     0.2